# Computed isomers (isolated molecules, 298.15 K, ±0.3 kcal/mol)

## C9H8O4

isomer	relative enthalpy (kcal/mol)
O=C[C@H]1C(=O)OC[C@@H]1c1ccco1	0.0
O=C[C@H]1C(=O)OC[C@H]1c1ccco1	3.1

## C13H15F2N3O2S

isomer	relative enthalpy (kcal/mol)
C[C@]1(OC(=O)c2cnccn2)C[C@@H]2SCC[C@]2(C(F)F)N1	0.0
C[C@]1(OC(=O)c2cnccn2)C[C@H]2SCC[C@@]2(C(F)F)N1	0.6
C[C@]1(OC(=O)c2cnccn2)C[C@@H]2SCC[C@@]2(C(F)F)N1	15.1
C[C@]1(OC(=O)c2cnccn2)C[C@H]2SCC[C@]2(C(F)F)N1	15.3

## C14H19ClN5OPS

isomer	relative enthalpy (kcal/mol)
C[C@H](C/N=C/c1ccccc1)NNC[P@](C)Oc1snnc1Cl	0.0
C[C@H](C/N=C/c1ccccc1)NNC[P@@](C)Oc1snnc1Cl	0.6
C[C@H](C/N=C\c1ccccc1)NNC[P@@](C)Oc1snnc1Cl	5.5
C[C@H](C/N=C\c1ccccc1)NNC[P@](C)Oc1snnc1Cl	7.6